Computed vibrations (isolated molecules, harmonic):

**O=C(O)C(=O)[C@H]1CO1, C4H4O4**

Frequencies (harmonic, cm-1): 54, 85, 183, 250, 307, 375, 490, 533, 697, 704, 799, 818, 874, 909, 1012, 1093, 1106, 1170, 1177, 1238, 1270, 1394, 1445, 1518, 1771, 1839, 3119, 3202, 3225, 3671
Zero-point energy: 51.9 kcal/mol
Entropy at 298.15 K (vibrations below 60 cm^-1 counted as 60): 359.8 J/(mol K)
Rotational constants (GHz): 4.594, 1.418, 1.167

**Cc1ccc(C/N=C/[Si](C)(C)C)cc1, C12H19NSi**

Frequencies (harmonic, cm-1): 11, 13, 28, 35, 69, 109, 118, 136, 156, 166, 182, 191, 204, 216, 277, 294, 309, 336, 377, 412, 440, 484, 558, 627, 650, 678, 703, 704, 718, 726, 748, 769, 797, 823, 848, 853, 865, 869, 892, 937, 957, 985, 1003, 1015, 1038, 1045, 1065, 1130, 1200, 1226, 1233, 1246, 1288, 1289, 1295, 1317, 1334, 1347, 1381, 1417, 1444, 1454, 1457, 1461, 1466, 1471, 1477, 1488, 1497, 1502, 1555, 1624, 1652, 1667, 2914, 2981, 3028, 3028, 3034, 3037, 3054, 3103, 3109, 3111, 3114, 3116, 3118, 3125, 3126, 3164, 3169, 3181, 3196
Zero-point energy: 174.5 kcal/mol
Entropy at 298.15 K (vibrations below 60 cm^-1 counted as 60): 563.2 J/(mol K)
Rotational constants (GHz): 1.378, 0.225, 0.219